Computed geometry and vibrations (isolated molecules, Å, at the energy minimum):

O=CC[C@H](O)CF, C4H7FO2:

Frequencies (harmonic, cm-1): 84, 122, 160, 203, 234, 378, 430, 494, 518, 676, 782, 851, 966, 981, 1054, 1105, 1124, 1159, 1232, 1251, 1295, 1339, 1387, 1410, 1426, 1442, 1474, 1526, 1767, 2955, 3023, 3033, 3071, 3081, 3137, 3796
Zero-point energy: 70.0 kcal/mol
Entropy at 298.15 K (vibrations below 60 cm^-1 counted as 60): 358.5 J/(mol K)
Rotational constants (GHz): 5.079, 1.589, 1.308

14
C4H7FO2
H 0.54 -1.51 0.58
H -1.38 1.02 -1.10
C -0.14 0.52 0.27
H 0.94 -0.86 -0.99
O -2.10 -0.99 -1.01
H 1.89 1.23 0.12
C -1.04 -1.55 -0.83
O -0.54 1.38 -0.78
H 0.85 2.17 1.22
F 1.55 0.42 1.93
C 1.09 1.17 0.86
H -0.91 0.47 1.05
C 0.16 -0.88 -0.23
H -0.92 -2.60 -1.12

O=CC[C@H](O)c1cccs1, C7H8O2S:

Frequencies (harmonic, cm-1): 30, 69, 101, 155, 201, 223, 296, 369, 464, 532, 546, 585, 600, 661, 711, 725, 769, 806, 839, 876, 898, 914, 971, 1059, 1092, 1098, 1118, 1182, 1224, 1246, 1298, 1328, 1381, 1388, 1417, 1433, 1443, 1492, 1586, 1766, 2950, 3014, 3032, 3076, 3206, 3224, 3254, 3781
Zero-point energy: 86.4 kcal/mol
Entropy at 298.15 K (vibrations below 60 cm^-1 counted as 60): 409.1 J/(mol K)
Rotational constants (GHz): 3.063, 0.633, 0.592

18
C7H8O2S
O -0.28 0.50 2.00
C 1.46 0.50 -1.15
C 0.45 0.64 -0.23
O -0.97 -2.16 2.69
C -1.03 -1.23 0.48
H -1.92 -0.65 0.21
H -0.46 -0.13 2.72
H 0.98 -0.88 1.12
H 2.17 -0.31 -1.11
C -1.42 -2.19 1.56
C 1.46 1.53 -2.13
C 0.45 2.43 -1.93
H 2.18 1.61 -2.93
C 0.10 -0.28 0.88
H 0.24 3.32 -2.50
S -0.49 2.04 -0.56
H -2.16 -2.96 1.28
H -0.76 -1.80 -0.41

O=CC[C@H](O)c1ccncc1, C8H9NO2:

Frequencies (harmonic, cm-1): 39, 73, 102, 162, 211, 245, 275, 379, 383, 458, 531, 544, 583, 676, 683, 754, 770, 822, 878, 892, 905, 974, 982, 1006, 1008, 1089, 1092, 1102, 1134, 1219, 1228, 1240, 1252, 1282, 1328, 1365, 1387, 1416, 1434, 1443, 1453, 1533, 1612, 1651, 1767, 2954, 3013, 3033, 3076, 3167, 3174, 3184, 3225, 3792
Zero-point energy: 100.0 kcal/mol
Entropy at 298.15 K (vibrations below 60 cm^-1 counted as 60): 410.7 J/(mol K)
Rotational constants (GHz): 3.160, 0.591, 0.533

20
C8H9NO2
N -1.85 0.32 2.81
H 0.92 -1.30 1.76
C -0.82 -0.53 2.77
C 0.86 0.21 -0.54
C 0.16 -0.46 -1.72
H -0.77 0.05 -1.97
H 2.62 -0.44 -0.95
H 1.12 1.23 -0.83
H -2.81 1.84 1.81
C -0.06 0.26 0.65
C 0.10 -0.60 1.73
O 2.17 -0.15 -3.00
H 0.53 -0.92 -3.86
H -1.28 1.86 -0.13
C 1.01 -0.51 -2.96
H -0.11 -1.49 -1.46
C -1.98 1.15 1.77
C -1.12 1.15 0.68
H -0.71 -1.18 3.63
O 2.03 -0.50 -0.19

O=[N+]([O-])[C@H](O)CC(F)(F)F, C3H4F3NO3:

Frequencies (harmonic, cm-1): 31, 53, 105, 140, 204, 240, 306, 365, 385, 437, 530, 544, 570, 636, 722, 763, 876, 907, 918, 1034, 1145, 1184, 1202, 1282, 1297, 1317, 1376, 1402, 1429, 1436, 1479, 1631, 3078, 3139, 3160, 3782
Zero-point energy: 55.9 kcal/mol
Entropy at 298.15 K (vibrations below 60 cm^-1 counted as 60): 408.6 J/(mol K)
Rotational constants (GHz): 2.587, 0.763, 0.699

14
C3H4F3NO3
O -1.40 -0.63 2.25
C 0.65 0.87 -1.47
F 0.05 1.38 -2.55
H 0.88 -1.33 0.22
F 1.35 1.85 -0.90
H 0.35 0.76 2.00
C -0.38 0.26 -0.55
N -0.92 -1.21 1.29
O 0.97 0.21 1.50
O -1.32 -2.25 0.81
F 1.52 -0.05 -1.89
C 0.25 -0.53 0.59
H -0.99 1.07 -0.15
H -1.00 -0.40 -1.15

O=[N+]([O-])[C@H](O)CCO, C3H7NO4:

Frequencies (harmonic, cm-1): 56, 78, 198, 223, 271, 305, 358, 371, 497, 544, 608, 687, 787, 847, 876, 933, 989, 1086, 1104, 1173, 1232, 1264, 1309, 1334, 1372, 1391, 1407, 1461, 1470, 1494, 1534, 1620, 3037, 3068, 3084, 3126, 3137, 3698, 3859
Zero-point energy: 74.2 kcal/mol
Entropy at 298.15 K (vibrations below 60 cm^-1 counted as 60): 373.6 J/(mol K)
Rotational constants (GHz): 3.067, 1.595, 1.531

15
C3H7NO4
O -1.93 0.64 1.01
C 0.43 0.48 1.03
O 0.43 1.77 0.58
H 0.32 -1.45 -1.86
H -0.81 0.61 -2.46
H 1.86 -0.29 -0.32
C 0.86 -0.57 0.01
H -1.07 -0.96 -0.87
C -0.06 -0.68 -1.18
O -1.03 -0.85 2.29
O -0.08 0.59 -1.84
H 0.12 1.75 -0.34
H 1.02 0.42 1.94
H 0.92 -1.54 0.51
N -0.98 0.07 1.50

O=[N+]([O-])[C@H](O)COc1ccccc1, C8H9NO4:

Frequencies (harmonic, cm-1): 32, 42, 71, 100, 126, 191, 238, 289, 342, 397, 418, 435, 470, 512, 540, 616, 622, 672, 702, 764, 771, 831, 869, 894, 902, 950, 979, 1000, 1016, 1046, 1067, 1100, 1114, 1172, 1185, 1196, 1259, 1280, 1323, 1332, 1354, 1361, 1395, 1416, 1446, 1493, 1509, 1536, 1631, 1641, 1653, 3037, 3098, 3148, 3188, 3195, 3206, 3214, 3220, 3790
Zero-point energy: 106.4 kcal/mol
Entropy at 298.15 K (vibrations below 60 cm^-1 counted as 60): 449.6 J/(mol K)
Rotational constants (GHz): 1.909, 0.392, 0.382

22
C8H9NO4
H -2.13 -0.23 -1.31
H 0.81 -3.74 0.54
H 1.44 -1.38 0.76
H -2.76 -2.62 -1.53
O -0.97 3.60 0.53
C -1.02 -3.34 -0.51
O 0.08 3.02 2.35
C 1.16 2.60 0.32
H 2.04 3.01 0.81
C -0.31 -0.66 -0.27
O 1.11 3.05 -0.97
C -1.50 -1.01 -0.92
H 0.33 2.67 -1.38
O -0.05 0.68 -0.21
H -1.29 -4.38 -0.60
C 1.13 1.09 0.45
C 0.16 -2.98 0.13
H 1.12 0.79 1.50
H 2.01 0.69 -0.05
C 0.52 -1.64 0.26
C -1.84 -2.35 -1.03
N -0.02 3.13 1.13